Distorted molecules, computed positions (Å) and forces (eV/Å, ±0.009). Atoms in the order of the SMILES, hydrogens last

**N#CCCC(=O)/N=C\C(=O)O**

Energy above the relaxed shape: 0.39 eV

atom x y z Fx Fy Fz
N1 -0.47 0.19 4.34 -0.95 0.00 -3.63
C2 -0.79 0.14 3.19 1.09 -0.36 4.26
C3 -1.18 0.00 1.81 -0.92 1.54 -0.10
C4 -0.28 0.85 0.94 1.13 -0.37 -1.33
C5 -0.71 0.77 -0.53 -2.16 -0.53 0.04
O6 -1.85 0.43 -0.88 2.26 0.64 0.65
N7 0.20 1.29 -1.46 1.79 -1.41 -1.04
C8 1.05 0.50 -2.07 -2.85 -0.12 2.02
C9 1.06 -1.01 -1.81 1.49 2.09 -1.80
O10 0.57 -1.52 -0.88 -1.30 -1.35 2.08
O11 1.81 -1.61 -2.74 -0.07 -1.67 0.14
H12 -1.15 -1.00 1.47 0.04 -1.02 -0.10
H13 -2.22 0.37 1.72 0.43 -0.29 -0.06
H14 0.79 0.51 1.01 -0.84 0.27 -0.03
H15 -0.28 1.90 1.22 -0.10 0.21 0.17
H16 1.70 0.84 -2.81 0.92 0.85 -0.97
H17 1.80 -2.59 -2.53 0.03 1.50 -0.32

**C=C/C=C(/C(N)=O)C(=O)C(=C)C**

Energy above the relaxed shape: 0.37 eV

atom x y z Fx Fy Fz
C1 -1.28 0.81 3.12 0.07 0.42 3.08
C2 -0.84 0.64 1.92 -3.72 -0.72 -5.34
C3 0.48 0.58 1.45 1.88 0.07 0.50
C4 0.97 0.42 0.21 -0.22 0.02 0.00
C5 2.47 0.52 0.07 0.06 0.00 0.04
N6 2.93 0.77 -1.18 -0.01 0.00 0.01
O7 3.21 0.35 1.02 -0.01 0.00 -0.03
C8 0.12 0.27 -1.01 -0.05 -0.02 -0.02
O9 0.25 1.03 -1.95 0.01 0.01 0.02
C10 -0.85 -0.86 -1.10 0.01 0.00 -0.02
C11 -0.75 -1.91 -0.28 0.01 -0.02 0.02
C12 -1.84 -0.77 -2.23 -0.01 -0.03 0.03
H13 -2.32 0.86 3.41 0.04 -0.03 -0.20
H14 -0.54 0.91 3.90 -0.13 0.05 0.34
H15 -1.68 0.53 1.08 1.76 0.22 1.72
H16 1.22 0.73 2.24 0.32 -0.01 -0.12
H17 3.91 0.94 -1.27 0.00 0.00 0.01
H18 2.29 1.13 -1.88 -0.01 0.00 -0.01
H19 -0.01 -1.95 0.51 -0.01 0.00 -0.01
H20 -1.41 -2.76 -0.40 0.00 0.01 0.00
H21 -2.46 0.11 -2.13 -0.01 0.01 0.00
H22 -2.47 -1.66 -2.24 0.01 0.02 0.00
H23 -1.32 -0.68 -3.18 0.01 0.00 -0.02

**CP(C)CC(=O)NCN**

Energy above the relaxed shape: 0.36 eV

atom x y z Fx Fy Fz
C1 -3.01 0.57 -1.30 0.00 0.02 0.00
P2 -1.72 0.38 0.00 -0.09 0.01 -0.04
C3 -1.95 -1.40 0.40 -4.62 1.85 -3.45
C4 -0.24 0.23 -1.10 0.02 0.00 -0.01
C5 1.01 -0.17 -0.34 0.00 -0.01 -0.01
O6 1.76 -1.05 -0.73 -0.02 0.01 0.01
N7 1.27 0.54 0.79 0.04 -0.02 0.01
C8 2.45 0.24 1.59 0.02 0.01 0.01
N9 3.72 0.59 0.99 -0.01 0.01 0.02
H10 -2.93 -0.21 -2.06 0.00 0.00 0.00
H11 -2.90 1.54 -1.78 0.00 0.01 0.00
H12 -3.99 0.53 -0.84 0.01 -0.01 0.00
H13 -1.23 -1.70 0.95 4.82 -1.96 3.66
H14 -1.99 -2.02 -0.50 -0.08 0.04 -0.06
H15 -2.88 -1.53 0.96 -0.06 0.04 -0.08
H16 -0.08 1.20 -1.56 0.00 0.00 0.00
H17 -0.39 -0.51 -1.88 0.00 0.00 0.00
H18 0.60 1.21 1.10 -0.02 0.02 0.00
H19 2.34 0.77 2.53 -0.01 -0.01 0.00
H20 2.47 -0.83 1.79 -0.01 -0.01 0.00
H21 3.84 0.07 0.14 0.00 -0.01 -0.02
H22 3.75 1.58 0.76 -0.01 -0.01 0.00

**COCOC(=O)Cc1ccc([N+](=O)[O-])cc1**

Energy above the relaxed shape: 5.15 eV

atom x y z Fx Fy Fz
C1 1.61 2.32 0.46 4.44 -7.53 -2.83
O2 1.40 2.83 -0.78 -2.25 2.20 0.96
C3 -0.01 3.28 -0.78 2.73 -1.72 -3.45
O4 -0.73 2.16 -1.25 -2.64 -0.18 3.91
C5 -1.60 1.68 -0.11 1.88 -1.97 -3.83
O6 -1.69 2.15 0.96 -0.15 0.73 0.36
C7 -2.08 0.29 -0.62 -6.75 4.96 0.44
C8 -1.21 -0.70 -0.32 0.89 -1.30 6.03
C9 -1.03 -1.13 0.98 -2.12 -0.60 1.75
C10 -0.16 -2.14 1.31 -0.90 -0.52 6.19
C11 0.68 -2.62 0.48 4.23 -1.75 -9.79
N12 1.72 -3.66 0.78 -0.33 -0.31 -2.49
O13 2.50 -4.12 -0.08 -1.05 1.58 0.15
O14 1.64 -4.11 1.86 0.08 -1.14 3.64
C15 0.57 -2.23 -1.00 0.25 1.30 7.19
C16 -0.25 -1.09 -1.08 4.00 -4.51 -10.31
H17 1.31 1.18 0.51 0.09 1.70 -0.13
H18 2.67 2.21 0.76 0.04 0.37 -0.98
H19 1.26 2.71 1.25 -3.56 3.77 5.26
H20 -0.46 3.75 0.06 0.38 0.07 0.93
H21 0.07 3.86 -1.64 -0.52 1.78 -1.01
H22 -3.04 0.14 0.00 1.18 0.11 -0.75
H23 -2.48 0.38 -1.63 0.75 -0.09 0.04
H24 -1.71 -0.89 1.79 -0.15 0.53 -0.28
H25 0.01 -2.69 2.33 -1.08 1.72 -1.37
H26 1.38 -2.47 -1.62 0.50 -0.46 -1.26
H27 -0.36 -0.99 -2.22 0.06 1.28 1.61

**C=C/C=C(\C(C)=O)C(=O)P(C)C**

Energy above the relaxed shape: 1.30 eV

atom x y z Fx Fy Fz
C1 -2.31 -0.51 -3.18 -0.01 -0.01 -0.01
C2 -1.53 0.33 -2.49 0.03 0.03 -0.04
C3 -1.19 0.06 -1.11 0.01 0.21 -0.21
C4 -0.42 0.81 -0.28 0.23 0.62 -0.15
C5 0.22 2.10 -0.73 -0.01 -0.02 -0.10
C6 1.60 2.40 -0.22 -0.02 0.01 0.01
O7 -0.36 2.85 -1.49 -0.03 0.07 -0.03
C8 -0.19 0.37 1.12 -0.47 0.57 -1.22
O9 0.08 1.18 1.99 -0.03 -0.79 -0.05
P10 -0.53 -1.46 1.19 1.75 -0.13 5.76
C11 1.07 -2.07 0.59 0.11 -0.06 -1.35
C12 0.30 -1.38 3.22 -1.41 -0.49 -1.35
H13 -2.56 -0.32 -4.21 0.00 0.00 0.01
H14 -2.70 -1.41 -2.72 0.00 -0.01 0.00
H15 -1.15 1.24 -2.94 0.00 -0.01 0.00
H16 -1.60 -0.86 -0.70 -0.11 0.09 -0.17
H17 2.22 1.51 -0.23 0.01 -0.01 0.00
H18 2.04 3.17 -0.85 0.00 0.00 0.00
H19 1.54 2.75 0.81 0.00 0.00 0.00
H20 1.23 -3.11 0.86 -0.23 0.08 0.08
H21 1.97 -1.50 0.81 -0.27 0.15 0.17
H22 0.87 -2.03 -0.48 0.71 -0.30 -0.45
H23 1.24 -0.84 3.25 -0.14 0.01 -0.53
H24 0.45 -2.40 3.57 -0.06 -0.06 -0.22
H25 -0.42 -0.89 3.88 -0.08 0.03 -0.16

**CO[C@@H]1N[C@H]1c1ccc(F)cc1**

Energy above the relaxed shape: 2.87 eV

atom x y z Fx Fy Fz
C1 -2.08 1.30 2.44 0.95 -0.81 5.80
O2 -1.69 -0.11 2.62 -0.88 1.73 -2.06
C3 -1.38 -0.58 1.33 8.48 -1.49 6.01
N4 -0.42 -1.78 1.41 -1.08 1.42 -0.84
C5 0.16 -0.48 1.02 -0.08 1.20 1.38
C6 0.77 -0.27 -0.33 -2.47 -2.62 -0.14
C7 0.39 -1.16 -1.31 -0.34 -3.26 -1.26
C8 0.81 -1.13 -2.66 1.47 6.02 5.71
C9 1.49 0.03 -2.88 2.97 0.18 -3.89
F10 2.06 0.15 -4.25 -1.29 0.15 2.69
C11 1.95 0.98 -1.95 0.07 -0.76 -4.95
C12 1.52 0.78 -0.74 0.23 3.57 7.41
H13 -2.54 1.62 3.50 1.18 -0.56 -2.37
H14 -2.79 1.41 1.75 -3.20 -0.04 -2.79
H15 -1.30 1.97 2.15 1.12 0.01 0.21
H16 -1.97 -0.61 0.58 -4.72 -0.04 -4.68
H17 -0.27 -2.00 2.39 0.09 0.33 -0.08
H18 0.74 0.11 1.78 -0.85 -0.69 -0.34
H19 -0.13 -2.13 -1.13 0.02 1.14 0.78
H20 0.50 -1.73 -3.34 -1.65 -3.95 -4.28
H21 2.52 1.82 -2.27 0.34 0.32 -0.15
H22 1.77 1.59 0.13 -0.35 -1.85 -2.15